**Geometry (computed, gas phase, Å, at the energy minimum)**

Cc1csc(Sc2cnccn2)c1, C9H8N2S2:

Rotational constants (GHz): 1.373, 0.358, 0.335

21
Cc1csc(Sc2cnccn2)c1 C9H8N2S2
C 1.39 -3.57 0.74
C 1.34 -2.31 -0.07
C 1.20 -2.27 -1.43
S 1.18 -0.67 -2.04
C 1.34 -0.01 -0.46
S 1.42 1.71 -0.20
C -0.28 2.15 -0.06
C -1.35 1.24 -0.12
N -2.61 1.65 -0.01
C -2.80 2.96 0.16
C -1.74 3.85 0.22
N -0.48 3.46 0.11
C 1.42 -1.00 0.48
H 2.32 -3.63 1.31
H 0.57 -3.61 1.45
H 1.33 -4.45 0.10
H 1.12 -3.11 -2.10
H -1.18 0.19 -0.25
H -3.83 3.30 0.25
H -1.91 4.91 0.37
H 1.53 -0.79 1.54

Oc1ccc2ccccc2c1C(F)(F)F, C11H7F3O:

Rotational constants (GHz): 0.961, 0.558, 0.376

22
Oc1ccc2ccccc2c1C(F)(F)F C11H7F3O
O 0.00 3.39 0.35
C 0.10 2.10 -0.03
C 0.60 1.94 -1.35
C 0.76 0.71 -1.90
C 0.43 -0.46 -1.16
C 0.60 -1.74 -1.74
C 0.28 -2.87 -1.03
C -0.22 -2.75 0.28
C -0.39 -1.52 0.86
C -0.07 -0.33 0.16
C -0.23 0.98 0.72
C -0.77 1.08 2.12
F -0.89 2.35 2.57
F -1.99 0.54 2.23
F 0.02 0.45 3.00
H -0.34 3.45 1.25
H 0.84 2.85 -1.89
H 1.14 0.60 -2.90
H 0.98 -1.80 -2.75
H 0.41 -3.85 -1.48
H -0.47 -3.64 0.84
H -0.78 -1.47 1.87

C=CCN(C)C(=O)CC(=O)O, C7H11NO3:

Rotational constants (GHz): 1.734, 0.707, 0.576

22
C=CCN(C)C(=O)CC(=O)O C7H11NO3
C 0.89 1.84 -1.35
C 1.81 1.15 -0.67
C 1.52 0.25 0.50
N 0.14 0.29 0.95
C -0.20 1.34 1.90
C -0.83 -0.51 0.46
O -2.00 -0.41 0.85
C -0.42 -1.55 -0.56
C -1.52 -2.32 -1.28
O -1.22 -3.06 -2.19
O -2.77 -2.16 -0.86
H -0.16 1.79 -1.09
H 1.17 2.46 -2.19
H 2.85 1.21 -0.96
H 2.14 0.55 1.34
H 1.80 -0.77 0.26
H 0.14 2.30 1.52
H -1.27 1.35 2.04
H 0.29 1.14 2.86
H 0.20 -2.30 -0.07
H 0.20 -1.10 -1.33
H -2.75 -1.50 -0.13

O/N=C/[C@H]1CNCN[C@H]1C(F)F, C6H11F2N3O:

Rotational constants (GHz): 1.046, 0.857, 0.606

23
O/N=C/[C@H]1CNCN[C@H]1C(F)F C6H11F2N3O
O -3.22 -1.00 0.84
N -2.11 -0.15 0.73
C -1.56 -0.27 -0.41
C -0.35 0.54 -0.78
C -0.13 1.75 0.14
N 0.35 1.43 1.47
C 1.52 0.57 1.42
N 1.39 -0.64 0.59
C 0.96 -0.28 -0.75
C 0.95 -1.54 -1.59
F 0.49 -1.26 -2.84
F 0.10 -2.47 -1.06
H -3.56 -0.80 1.71
H -1.97 -0.98 -1.13
H -0.50 0.89 -1.80
H -1.06 2.32 0.23
H 0.61 2.40 -0.34
H -0.39 0.96 1.97
H 1.78 0.26 2.43
H 2.35 1.14 1.01
H 0.70 -1.26 1.01
H 1.74 0.35 -1.18
H 1.93 -1.99 -1.67

O/N=C/[C@H]1CNCN[C@@H]1C(F)F, C6H11F2N3O:

Rotational constants (GHz): 1.321, 0.690, 0.567

23
O/N=C/[C@H]1CNCN[C@@H]1C(F)F C6H11F2N3O
O -2.43 -1.01 2.57
N -1.58 -0.92 1.46
C -1.59 0.26 0.98
C -0.73 0.63 -0.19
C 0.39 1.58 0.29
N 1.43 0.89 1.03
C 1.98 -0.20 0.24
N 1.02 -1.19 -0.24
C -0.15 -0.61 -0.89
C 0.15 -0.37 -2.35
F 1.02 0.66 -2.54
F -1.00 -0.03 -3.01
H -2.37 -1.94 2.81
H -2.19 1.03 1.46
H -1.37 1.17 -0.90
H 0.84 2.06 -0.57
H -0.04 2.36 0.92
H 1.06 0.52 1.90
H 2.73 -0.73 0.83
H 2.48 0.24 -0.62
H 0.70 -1.74 0.54
H -0.92 -1.39 -0.90
H 0.57 -1.26 -2.83

COC(=O)C[P@H][N+](=O)[O-], C3H6NO4P:

Rotational constants (GHz): 2.491, 0.914, 0.801

15
COC(=O)C[P@H][N+](=O)[O-] C3H6NO4P
C 0.89 1.26 -2.05
O 1.06 0.15 -1.15
C 0.54 0.34 0.06
O -0.00 1.36 0.42
C 0.75 -0.87 0.94
P -0.62 -1.21 2.10
N -2.01 -1.09 0.92
O -3.10 -0.86 1.42
O -1.80 -1.31 -0.27
H -0.17 1.44 -2.20
H 1.36 2.15 -1.65
H 1.36 0.96 -2.97
H 1.63 -0.70 1.56
H 0.94 -1.75 0.33
H -0.82 0.12 2.54